**Effects of one substituent (calculated, isolated molecules, 298.15 K, ±0.02 eV)**

Bond dissociation enthalpy

substituent      molecule                  product                         bond dissociation enthalpy (eV)
isopropyl        C#CCNC(=O)NCC(C)C         C#CCN[C]=O + CC(C)C[NH]         4.087
nitro            C#CCNC(=O)NC[N+](=O)[O-]  C#CCN[C]=O + [NH]C[N+](=O)[O-]  4.104
methoxycarbonyl  C#CCNC(=O)NCC(=O)OC       C#CCN[C]=O + COC(=O)C[NH]       4.105
amino            C#CCNC(=O)NCN             C#CCN[C]=O + [NH]CN             4.109
dimethylamino    C#CCNC(=O)NCN(C)C         C#CCN[C]=O + CN(C)C[NH]         4.200

substituent      molecule                               product                                       bond dissociation enthalpy (eV)
cyano            N#CCC(O)(O)c1ccc([N+](=O)[O-])cc1      [CH2]C#N + O=[N+]([O-])c1ccc([C](O)O)cc1      2.936
chloro           O=[N+]([O-])c1ccc(C(O)(O)CCl)cc1       O=[N+]([O-])c1ccc([C](O)O)cc1 + [CH2]Cl       3.204
methoxycarbonyl  COC(=O)CC(O)(O)c1ccc([N+](=O)[O-])cc1  [CH2]C(=O)OC + O=[N+]([O-])c1ccc([C](O)O)cc1  3.224
H                CC(O)(O)c1ccc([N+](=O)[O-])cc1         [CH3] + O=[N+]([O-])c1ccc([C](O)O)cc1         3.303
carboxymethyl    O=C(O)CCC(O)(O)c1ccc([N+](=O)[O-])cc1  [CH2]CC(=O)O + O=[N+]([O-])c1ccc([C](O)O)cc1  3.393

Deprotonation enthalpy

substituent    molecule                        product                            deprotonation enthalpy (eV)
cyano          N#CNC(=S)N[N+](=O)[O-]          N#CNC(=S)[N-][N+](=O)[O-]          13.357
fluoromethyl   O=[N+]([O-])NC(=S)NCF           O=[N+]([O-])[N-]C(=S)NCF           13.868
4-aminophenyl  Nc1ccc(NC(=S)N[N+](=O)[O-])cc1  Nc1ccc(NC(=S)[N-][N+](=O)[O-])cc1  14.032
H              NC(=S)N[N+](=O)[O-]             NC(=S)[N-][N+](=O)[O-]             14.032
dimethylamino  CN(C)NC(=S)N[N+](=O)[O-]        CN(C)NC(=S)[N-][N+](=O)[O-]        14.106